**Torsional energies of N#CCC1=CCC[C@@H]1C(F)F (calculated, isolated molecules, the rest relaxed at each angle, atoms numbered as in the SMILES, hydrogens last, ±0.004 eV)**

C7-C8-C9-F10 angle (degrees),energy (eV)
0,0.200
30,0.126
60,0.000
90,0.059
120,0.181
150,0.106
180,0.010
210,0.100
240,0.242
270,0.181
300,0.059
330,0.097